# Conformers, calculated (isolated molecules, atoms numbered as in the SMILES, hydrogens last, ±0.1 kcal/mol)

## N#CC/C=C\C=N\[C@H]1CO1

conformer: shape, energy above the lowest (kcal/mol)
1: C2-C3-C4-C5 125°; C4-C5-C6-N7 180°; C6-N7-C8-C9 -77°, 0.00
2: C2-C3-C4-C5 -127°; C4-C5-C6-N7 -180°; C6-N7-C8-C9 -79°, 0.11
3: C2-C3-C4-C5 107°; C4-C5-C6-N7 -10°; C6-N7-C8-C9 -78°, 1.47
4: C2-C3-C4-C5 -170°; C4-C5-C6-N7 -9°; C6-N7-C8-C9 150°, 1.70
5: C2-C3-C4-C5 -123°; C4-C5-C6-N7 -180°; C6-N7-C8-C9 151°, 1.97

## N#CC/C=C/C=N\CC#N

1: C2-C3-C4-C5 -5°; C4-C5-C6-N7 178°; C6-N7-C8-C9 -71°, 0.00
2: C2-C3-C4-C5 0°; C4-C5-C6-N7 -180°; C6-N7-C8-C9 -180°, 0.35
3: C2-C3-C4-C5 -122°; C4-C5-C6-N7 -178°; C6-N7-C8-C9 -66°, 0.58
4: C2-C3-C4-C5 -130°; C4-C5-C6-N7 177°; C6-N7-C8-C9 66°, 1.04
5: C2-C3-C4-C5 122°; C4-C5-C6-N7 179°; C6-N7-C8-C9 178°, 1.95

## N#CC/C=C\C=N\CC#N

1: C2-C3-C4-C5 -175°; C4-C5-C6-N7 -2°; C6-N7-C8-C9 119°, 0.00
2: C2-C3-C4-C5 -123°; C4-C5-C6-N7 -179°; C6-N7-C8-C9 -122°, 0.03
3: C2-C3-C4-C5 -160°; C4-C5-C6-N7 -17°; C6-N7-C8-C9 -124°, 0.04
4: C2-C3-C4-C5 -127°; C4-C5-C6-N7 -178°; C6-N7-C8-C9 123°, 0.26
5: C2-C3-C4-C5 56°; C4-C5-C6-N7 22°; C6-N7-C8-C9 -125°, 0.27